Bonds broken and formed, calculated (isolated molecules, 298.15 K, bond dissociation enthalpies in kJ/mol, machine-learned potential, ±2 kJ/mol)

C=Cc1ccc(OC)o1 + S (hydrogen sulfide) → COc1ccc(S)o1 + C=C (ethylene): ΔH 49.9 kJ/mol
  broken: C-C in C=Cc1ccc(OC)o1 533.6, S-H in S (hydrogen sulfide) 380.5
  formed: C-S in COc1ccc(S)o1 402.1, C-H in C=C (ethylene) 462.1